## Reaction energies (calculated, gas phase, 298.15 K, ±0.8 kcal/mol)

reaction,type,ΔH (kcal/mol),ΔG (kcal/mol)
C=Cc1nc(C=O)cc(C(=O)O)n1 + Cl = CC(Cl)c1nc(C=O)cc(C(=O)O)n1,addition of hydrogen chloride to the C=C bond,-12.3,-1.6
C=Cc1nc(C=O)cc(C(=O)O)n1 + CN = C=Cc1nc(C=NC)cc(C(=O)O)n1 + O,imine formation with methylamine,-8.4,-7.1